## Electron affinities of radicals (computed, isolated molecules, 298.15 K, from a machine-learned potential, ±2 kJ/mol)

| radical | anion | electron affinity (kJ/mol) |
| --- | --- | --- |
| N#Cc1ccc(C[NH])s1 | N#Cc1ccc(C[NH-])s1 | 151 |